Computed conformers (gas phase, atoms numbered as in the SMILES, hydrogens last, machine-learned potential, ±0.004 eV)

CS[C@@H]1C[C@@H](S(N)(=O)=O)C[C@@H]([C@H](C)CF)S[C@H](F)O1

{"conformer": "1", "shape": "C1-S2-C3-C4 -179°; C4-C5-S6-N7 -170°; C5-S6-N7-H27 -127°; C10-C11-C12-C13 56°; C11-C12-C14-F15 -54°", "energy_above_the_lowest_ev": 0.000}
{"conformer": "2", "shape": "C1-S2-C3-C4 63°; C4-C5-S6-N7 63°; C5-S6-N7-H27 -124°; C10-C11-C12-C13 -164°; C11-C12-C14-F15 -60°", "energy_above_the_lowest_ev": 0.040}
{"conformer": "3", "shape": "C1-S2-C3-C4 -172°; C4-C5-S6-N7 -173°; C5-S6-N7-H27 103°; C10-C11-C12-C13 52°; C11-C12-C14-F15 -58°", "energy_above_the_lowest_ev": 0.056}
{"conformer": "4", "shape": "C1-S2-C3-C4 -59°; C4-C5-S6-N7 64°; C5-S6-N7-H27 -121°; C10-C11-C12-C13 55°; C11-C12-C14-F15 -56°", "energy_above_the_lowest_ev": 0.079}
{"conformer": "5", "shape": "C1-S2-C3-C4 64°; C4-C5-S6-N7 62°; C5-S6-N7-H27 -116°; C10-C11-C12-C13 56°; C11-C12-C14-F15 -171°", "energy_above_the_lowest_ev": 0.098}

CS[C@@H]1C[C@@H](S(N)(=O)=O)C[C@H]([C@@H](C)CF)S[C@H](F)O1

{"conformer": "1", "shape": "C1-S2-C3-C4 -179°; C4-C5-S6-N7 -61°; C5-S6-N7-H27 72°; C10-C11-C12-C13 45°; C11-C12-C14-F15 177°", "energy_above_the_lowest_ev": 0.000}
{"conformer": "2", "shape": "C1-S2-C3-C4 -60°; C4-C5-S6-N7 -169°; C5-S6-N7-H27 -124°; C10-C11-C12-C13 45°; C11-C12-C14-F15 179°", "energy_above_the_lowest_ev": 0.064}
{"conformer": "3", "shape": "C1-S2-C3-C4 66°; C4-C5-S6-N7 -170°; C5-S6-N7-H27 109°; C10-C11-C12-C13 157°; C11-C12-C14-F15 167°", "energy_above_the_lowest_ev": 0.065}
{"conformer": "4", "shape": "C1-S2-C3-C4 -175°; C4-C5-S6-N7 -170°; C5-S6-N7-H27 -126°; C10-C11-C12-C13 -63°; C11-C12-C14-F15 52°", "energy_above_the_lowest_ev": 0.079}
{"conformer": "5", "shape": "C1-S2-C3-C4 -175°; C4-C5-S6-N7 -58°; C5-S6-N7-H27 131°; C10-C11-C12-C13 160°; C11-C12-C14-F15 171°", "energy_above_the_lowest_ev": 0.108}

CS[C@@H]1C[C@@H](S(N)(=O)=O)CCS1

{"conformer": "1", "shape": "C1-S2-C3-C4 -171°; C4-C5-S6-N7 -63°; C5-S6-N7-H20 120°; S2 on C3 axial; S6 on C5 equatorial", "energy_above_the_lowest_ev": 0.000}
{"conformer": "2", "shape": "C1-S2-C3-C4 -171°; C4-C5-S6-N7 63°; C5-S6-N7-H20 -117°; S2 on C3 axial; S6 on C5 equatorial", "energy_above_the_lowest_ev": 0.003}
{"conformer": "3", "shape": "C1-S2-C3-C4 -171°; C4-C5-S6-N7 -175°; C5-S6-N7-H20 -119°; S2 on C3 axial; S6 on C5 equatorial", "energy_above_the_lowest_ev": 0.008}
{"conformer": "4", "shape": "C1-S2-C3-C4 -50°; C4-C5-S6-N7 63°; C5-S6-N7-H20 -118°; S2 on C3 axial; S6 on C5 equatorial", "energy_above_the_lowest_ev": 0.033}
{"conformer": "5", "shape": "C1-S2-C3-C4 -52°; C4-C5-S6-N7 -174°; C5-S6-N7-H20 114°; S2 on C3 axial; S6 on C5 equatorial", "energy_above_the_lowest_ev": 0.040}

CS[C@@H]1C[C@H](S(N)(=O)=O)c2ccccc21

{"conformer": "1", "shape": "C1-S2-C3-C4 68°; C4-C5-S6-N7 -63°; C5-S6-N7-H23 131°", "energy_above_the_lowest_ev": 0.000}
{"conformer": "2", "shape": "C1-S2-C3-C4 68°; C4-C5-S6-N7 62°; C5-S6-N7-H23 115°", "energy_above_the_lowest_ev": 0.008}
{"conformer": "3", "shape": "C1-S2-C3-C4 66°; C4-C5-S6-N7 -67°; C5-S6-N7-H23 -62°", "energy_above_the_lowest_ev": 0.041}
{"conformer": "4", "shape": "C1-S2-C3-C4 68°; C4-C5-S6-N7 180°; C5-S6-N7-H23 116°", "energy_above_the_lowest_ev": 0.043}
{"conformer": "5", "shape": "C1-S2-C3-C4 -69°; C4-C5-S6-N7 -67°; C5-S6-N7-H23 -62°", "energy_above_the_lowest_ev": 0.055}

CS[C@@H]1S[C@](S)(CCN[C@@H]2CCSCO2)C[C@H](SC)[C@H]1C

{"conformer": "1", "shape": "C1-S2-C3-S4 75°; S4-C5-S6-H26 171°; S4-C5-C7-C8 -69°; C5-C7-C8-N9 -84°; C7-C8-N9-C10 169°; S2 on C3 equatorial; S6 on C5 axial; C7 on C5 equatorial; S18 on C17 equatorial; C21 on C20 equatorial; N9 on C10 equatorial", "energy_above_the_lowest_ev": 0.000}
{"conformer": "2", "shape": "C1-S2-C3-S4 -70°; S4-C5-S6-H26 -69°; S4-C5-C7-C8 51°; C5-C7-C8-N9 65°; C7-C8-N9-C10 73°", "energy_above_the_lowest_ev": 0.164}
{"conformer": "3", "shape": "C1-S2-C3-S4 76°; S4-C5-S6-H26 168°; S4-C5-C7-C8 174°; C5-C7-C8-N9 177°; C7-C8-N9-C10 174°", "energy_above_the_lowest_ev": 0.197}
{"conformer": "4", "shape": "C1-S2-C3-S4 75°; S4-C5-S6-H26 -59°; S4-C5-C7-C8 -62°; C5-C7-C8-N9 177°; C7-C8-N9-C10 70°", "energy_above_the_lowest_ev": 0.214}
{"conformer": "5", "shape": "C1-S2-C3-S4 -74°; S4-C5-S6-H26 -50°; S4-C5-C7-C8 -173°; C5-C7-C8-N9 -177°; C7-C8-N9-C10 -179°", "energy_above_the_lowest_ev": 0.332}

CS[C@@H]1C[C@@H](S)[C@H](NC(=O)N[C@@H]2NCCc3ccccc32)[C@H]1N

{"conformer": "1", "shape": "C1-S2-C3-C4 -73°; C4-C5-S6-H31 172°; C5-C7-N8-C9 75°; C7-N8-C9-O10 -14°; N8-C9-N11-C12 174°", "energy_above_the_lowest_ev": 0.000}
{"conformer": "2", "shape": "C1-S2-C3-C4 -74°; C4-C5-S6-H31 172°; C5-C7-N8-C9 72°; C7-N8-C9-O10 -13°; N8-C9-N11-C12 168°", "energy_above_the_lowest_ev": 0.023}
{"conformer": "3", "shape": "C1-S2-C3-C4 -59°; C4-C5-S6-H31 177°; C5-C7-N8-C9 69°; C7-N8-C9-O10 11°; N8-C9-N11-C12 -170°", "energy_above_the_lowest_ev": 0.120}
{"conformer": "4", "shape": "C1-S2-C3-C4 59°; C4-C5-S6-H31 174°; C5-C7-N8-C9 74°; C7-N8-C9-O10 -16°; N8-C9-N11-C12 -176°; hydrogen bond N13-H···O10 2.29 Å", "energy_above_the_lowest_ev": 0.198}
{"conformer": "5", "shape": "C1-S2-C3-C4 56°; C4-C5-S6-H31 -65°; C5-C7-N8-C9 147°; C7-N8-C9-O10 1°; N8-C9-N11-C12 30°", "energy_above_the_lowest_ev": 0.228}